**Bonds broken and formed, calculated (gas phase, 298.15 K, bond dissociation enthalpies in kJ/mol, machine-learned potential, ±3 kJ/mol)**

CSc1cccc(C(=O)OCF)c1 + F -> CSc1cccc(F)c1 + O=COCF; broken C-C in CSc1cccc(C(=O)OCF)c1 451.3, F-H in F 570.3; formed C-F in CSc1cccc(F)c1 528.9, C-H in O=COCF 413.4; ΔH 1021.6 - 942.3 = 79.3 kJ/mol

CSc1cccc(C(=O)OCN(C)C)c1 + CCl -> CN(C)C + CSc1cccc(C(=O)OCCl)c1; broken N-C in CSc1cccc(C(=O)OCN(C)C)c1 350.2, C-Cl in CCl 349.7; formed N-C in CN(C)C 329.9, C-Cl in CSc1cccc(C(=O)OCCl)c1 337.9; ΔH 699.9 - 667.8 = 32.1 kJ/mol